Electron affinities of radicals, calculated (gas phase, 298.15 K, from a machine-learned potential, ±0.02 eV)

| radical | anion | electron affinity (eV) |
| --- | --- | --- |
| [O]CCCC(CF)Cc1ccccc1 | [O-]CCCC(CF)Cc1ccccc1 | 2.349 |
| [O]CC(CCCl)Cc1ccccc1 | [O-]CC(CCCl)Cc1ccccc1 | 2.361 |
| [O]CC(CCCl)c1ccccc1 | [O-]CC(CCCl)c1ccccc1 | 2.366 |
| [S]CCC(Br)CBr | [S-]CCC(Br)CBr | 2.527 |